## Computed reaction enthalpies from bond strengths (gas phase, 298.15 K, bond dissociation enthalpies in kJ/mol, ±2 kJ/mol)

CC(=O)CC(O)C[N+](=O)[O-] + Cl -> O=C(CCl)CC(O)C[N+](=O)[O-] + [H][H]: ΔH 81.4 kJ/mol
  broken: C-H in CC(=O)CC(O)C[N+](=O)[O-] 403.2, Cl-H in Cl 431.1
  formed: C-Cl in O=C(CCl)CC(O)C[N+](=O)[O-] 317.5, H-H in [H][H] 435.4